**Computed tautomeric equilibria (isolated molecules, 298.15 K, ±0.5 kcal/mol)**

| tautomer A | tautomer B | ΔH (A to B) (kcal/mol) | ΔG (A to B) (kcal/mol) | B at equilibrium (%) |
| --- | --- | --- | --- | --- |
| CC(C)(CNN)C1(CN=O)CC1 | CC(C)(CNN)C1(C=NO)CC1 | -18.4 | -18.4 | >99 |